Acidities of NCc1cnc(F)cn1, computed (gas phase, 298.15 K, from a machine-learned potential, ±2 kJ/mol):

ion formed: atom | deprotonation enthalpy (kJ/mol)
[NH-]Cc1cnc(F)cn1: N | 1592.3